Computed positions (Å), a relaxed molecule. Atoms in the order of the SMILES, hydrogens last

atom x y z
C1 3.077 -0.014 -0.424
C2 1.602 -0.116 -0.795
C3 1.336 0.565 -2.135
C4 0.712 0.427 0.327
C5 0.695 1.943 0.448
O6 1.590 2.716 0.252
O7 -0.534 2.353 0.831
C8 -1.393 1.218 1.053
C9 -0.775 0.077 0.252
C10 -1.097 -1.318 0.763
C11 -2.531 -1.742 0.538
O12 -3.372 -0.868 1.283
H13 3.288 -0.558 0.497
H14 3.699 -0.437 -1.213
H15 3.362 1.026 -0.280
H16 1.352 -1.177 -0.897
H17 1.611 1.617 -2.089
H18 0.289 0.496 -2.431
H19 1.930 0.093 -2.916
H20 1.098 0.061 1.287
H21 -1.403 0.992 2.120
H22 -2.392 1.494 0.741
H23 -1.103 0.164 -0.788
H24 -0.452 -2.042 0.258
H25 -0.871 -1.375 1.831
H26 -2.668 -2.776 0.864
H27 -2.769 -1.685 -0.529
H28 -4.283 -1.132 1.149

Bonds of each atom but hydrogen, with their lengths:
C1: C2 1.524, H13 1.090, H14 1.090, H15 1.088
C2: C1 1.524, C3 1.526, C4 1.532, H16 1.095
C3: C2 1.526, H17 1.088, H18 1.090, H19 1.089
C4: C2 1.532, C5 1.521, C9 1.529, H20 1.098
C5: C4 1.521, O6 1.199, O7 1.351
O6: C5 1.199
O7: C5 1.351, C8 1.441
C8: O7 1.441, C9 1.525, H21 1.091, H22 1.082
C9: C4 1.529, C8 1.525, C10 1.520, H23 1.094
C10: C9 1.520, C11 1.512, H24 1.093, H25 1.093
C11: C10 1.512, O12 1.423, H26 1.093, H27 1.095
O12: C11 1.423, H28 0.958

Double bond: C5=O6

SMILES: CC(C)[C@H]1C(=O)OC[C@@H]1CCO